Geometry (calculated, isolated molecules, Å, at the energy minimum)

CN1[C@H](C#C[C@H]2CCNS2)C[C@@H]2N[C@@H](O)[C@H]3OC[C@@H](C#N)[C@]231, C15H20N4O2S:

Rotational constants (GHz): 0.606, 0.141, 0.131

42
C15H20N4O2S
O 0.6858 -1.2726 -4.3929
H -1.1022 -0.7437 -5.1425
C 0.9112 -0.5267 4.6561
H -3.5737 -1.4003 -1.4533
H -0.0999 2.3631 -1.0739
C 1.2883 1.5365 3.3751
H -0.6429 0.5539 3.5346
N -0.4313 0.8983 -3.9730
C 1.2660 0.6623 -0.6504
H -0.2233 -1.3073 0.8611
C 1.2260 0.9904 0.7696
H -2.3476 -2.0973 -0.3665
C -1.9189 -0.0012 -1.0071
H 0.3221 -1.0502 5.4077
N 0.5348 -0.6203 -1.0361
C 1.2627 1.2556 1.9471
C -0.5315 -0.5957 -4.2308
H 1.1091 -1.2029 3.8237
C 0.3894 -1.6172 0.0093
N 2.1968 -0.1286 5.2312
C 0.6930 1.8088 -1.5746
H -0.0875 1.3363 5.0225
H -0.0266 -2.5199 -0.4336
S 2.8986 0.9549 4.0992
H -2.5627 0.7263 -1.4995
H 2.3141 0.5126 -0.9209
C -1.9283 0.3594 0.4044
H 0.1928 1.3011 -4.6628
H 1.1822 2.6060 3.5441
H 2.0241 0.3808 6.0913
H 1.1261 0.2978 -2.8347
C 0.2098 0.8623 -2.6501
H 1.4918 2.4895 -1.8597
H 1.3810 -1.8554 0.3913
C -2.5084 -1.4643 -1.2344
N -2.0579 0.6479 1.5173
H -2.1695 -0.2454 -3.1729
H 1.0065 -1.5523 -3.5296
C -0.5958 -0.1445 -1.8259
O -1.8228 -2.0581 -2.3652
C 0.2262 0.7456 4.1606
C -1.3078 -0.8855 -2.9557

Cc1cc(Cc2ccccc2)no1, C11H11NO:

Rotational constants (GHz): 1.887, 0.412, 0.400

24
C11H11NO
H -0.3688 1.8689 -1.0368
N -1.5337 1.1425 1.8074
H -0.4185 -1.8029 0.8472
C 2.9047 -0.0223 -1.8179
C 0.5518 1.3428 -1.2567
H 3.0506 -0.3183 0.3041
H -4.1981 -1.6466 0.8296
H 0.7835 1.9930 1.5027
C -2.3136 -0.9267 1.4959
C -0.9950 -0.9622 1.1883
C 0.8140 0.9417 1.2157
C 0.9835 1.2123 -2.5700
O -2.6612 0.3184 1.8690
H 0.4008 1.6429 -3.3722
C -3.3929 -1.9431 1.4995
C 2.1626 0.5283 -2.8545
H -3.8089 -2.0550 2.4992
H -2.9990 -2.9013 1.1732
H 3.8209 -0.5553 -2.0295
C -0.5542 0.3733 1.4077
H 2.4977 0.4259 -3.8768
C 1.2930 0.7946 -0.2087
C 2.4693 0.1111 -0.5019
H 1.5116 0.4380 1.8857

C#CC[C@H](CC=O)C1CC1, C9H12O:

Rotational constants (GHz): 1.444, 1.082, 0.737

22
C9H12O
H 2.5378 -1.7641 -1.1666
H 0.8234 -2.1200 -1.6664
C 1.5535 -1.3766 -1.3790
C 1.4533 -0.0214 -2.0303
C -0.1733 2.0387 1.0232
C -2.1119 -1.1669 1.3462
C -0.3923 -0.1198 -0.2139
H -0.2128 -0.4416 1.9232
H -1.9275 1.3708 0.0965
H 0.6559 0.1279 -2.7443
C 0.3952 2.5855 1.9355
H -0.6488 1.8655 -1.0035
C -0.6604 -0.9252 1.0490
H -2.3176 -1.6963 2.2938
C -0.8511 1.3405 -0.0687
H 2.3694 0.5024 -2.2547
H 1.7474 0.2114 0.1414
O -3.0245 -0.8397 0.6251
H -0.9826 -0.5529 -1.0261
C 1.0638 -0.1962 -0.5927
H 0.8874 3.0873 2.7310
H -0.1844 -1.9094 0.9813

O=C(CCc1ccccc1)CC1CC1, C13H16O:

Rotational constants (GHz): 0.901, 0.600, 0.462

30
C13H16O
H 0.8025 -1.2023 3.6582
C -0.8460 -0.9710 -2.0319
H 1.6165 0.6215 1.2737
H -1.8640 1.3901 -1.1373
H -0.6091 -2.3457 1.8718
H 0.8625 0.6172 3.6940
H -0.6365 3.4642 -0.5911
C -1.7079 -1.3355 0.3202
H -1.8809 -0.7728 -2.3073
C -0.1179 0.3198 -1.7672
O -2.7756 -0.8138 0.0791
C -0.3006 -0.2311 2.0017
H -2.0362 -1.4320 2.4164
H 1.7989 -0.4622 -2.3305
H -0.3719 -1.4959 -2.8618
H -0.7871 0.7217 1.8406
H 0.1892 -2.0083 -0.4350
C -0.7926 1.4396 -1.2797
H 1.5661 -1.1970 1.2820
C -1.1859 -1.4280 1.7354
C 0.7115 -0.2766 3.1087
C 1.2641 0.3974 -1.9446
C 1.1646 -0.2734 1.6738
C -0.0990 2.6045 -0.9668
H 1.8173 3.5742 -0.9010
C 1.9603 1.5604 -1.6364
H -1.2216 -2.8641 -1.0432
C 1.2794 2.6677 -1.1409
C -0.8303 -1.8725 -0.7959
H 3.0304 1.6038 -1.7848

CC(=O)OCOC[Si](C)(C)C, C7H16O3Si:

Rotational constants (GHz): 1.691, 0.425, 0.410

27
C7H16O3Si
H 0.6080 1.1714 -0.2165
H -2.9197 -1.1490 -0.6299
H -2.9691 -1.3247 -2.3863
H -3.2986 0.2414 -1.6466
H -0.0459 -2.4917 -2.2644
H -0.7607 1.9856 2.0792
H 3.3966 -0.0395 1.8612
C 0.1723 -1.7708 -1.4752
H 3.4787 -0.7076 3.5050
O 0.9763 1.0155 2.3009
C -0.4568 0.9154 -0.2103
C -0.4606 0.6753 -3.2269
H 1.2358 -1.5318 -1.5262
C 3.0440 0.0684 2.8856
H -0.0179 -2.2500 -0.5145
C -0.4439 0.9438 2.1416
O -0.7918 0.2382 1.0070
C 1.5510 -0.0580 2.8997
H 0.5924 0.9588 -3.2585
H -1.0167 1.8577 -0.2729
H 3.3425 1.0532 3.2357
H -0.6610 0.0512 -4.0989
H -1.0557 1.5840 -3.3271
H -0.8777 0.4290 2.9922
Si -0.8696 -0.2355 -1.6479
O 0.9318 -0.9742 3.3672
C -2.6833 -0.6563 -1.5731